**Enthalpies of homolysis (computed, gas phase, 298.15 K, ±0.02 eV)**

**O=CNC(=S)NCF**

bond: radicals formed | enthalpy of homolysis (eV)
C-N: formyl radical, [CH]=O + [NH]C(=S)NCF | 3.885
C-N: [NH]C=O + FCN[C]=S | 4.381
C-N: O=CN[C]=S + [NH]CF | 4.097
C-N: [NH]C(=S)NC=O + [CH2]F | 3.743
C-F: [CH2]NC(=S)NC=O + fluorine atom, [F] | 4.585
C-H: O=[C]NC(=S)NCF + hydrogen atom, [H] | 4.164
N-H: O=C[N]C(=S)NCF + hydrogen atom, [H] | 4.073
N-H: O=CNC(=S)[N]CF + hydrogen atom, [H] | 4.281
C-H: O=CNC(=S)N[CH]F + hydrogen atom, [H] | 4.205

**CN(c1nnc2ncccc2n1)c1cccc2c1CCN2**

C-N: methyl radical, [CH3] + c1cc([N]c2nnc3ncccc3n2)c2c(c1)NCC2 | 3.297
C-N: C[N]c1cccc2c1CCN2 + [c]1nnc2ncccc2n1 | 4.124
C-N: C[N]c1nnc2ncccc2n1 + [c]1cccc2c1CCN2 | 4.243
C-H: [CH2]N(c1nnc2ncccc2n1)c1cccc2c1CCN2 + hydrogen atom, [H] | 3.963
C-H: CN(c1nnc2n[c]ccc2n1)c1cccc2c1CCN2 + hydrogen atom, [H] | 4.633
C-H: CN(c1nnc2nc[c]cc2n1)c1cccc2c1CCN2 + hydrogen atom, [H] | 4.899
C-H: CN(c1nnc2ncc[c]c2n1)c1cccc2c1CCN2 + hydrogen atom, [H] | 4.947
C-H: CN(c1nnc2ncccc2n1)c1[c]ccc2c1CCN2 + hydrogen atom, [H] | 4.949
C-H: CN(c1nnc2ncccc2n1)c1c[c]cc2c1CCN2 + hydrogen atom, [H] | 4.889
C-H: CN(c1nnc2ncccc2n1)c1cc[c]c2c1CCN2 + hydrogen atom, [H] | 4.945
C-H: CN(c1nnc2ncccc2n1)c1cccc2c1[CH]CN2 + hydrogen atom, [H] | 3.706
C-H: CN(c1nnc2ncccc2n1)c1cccc2c1C[CH]N2 + hydrogen atom, [H] | 3.935
N-H: CN(c1nnc2ncccc2n1)c1cccc2c1CC[N]2 + hydrogen atom, [H] | 3.669

**COC(C)(OC)c1ccccc1**

C-O: methyl radical, [CH3] + COC(C)([O])c1ccccc1 | 3.631
C-O: methoxy radical, C[O] + CO[C](C)c1ccccc1 | 3.483
C-C: CO[C](OC)c1ccccc1 + methyl radical, [CH3] | 3.472
C-C: CO[C](C)OC + phenyl radical, [c]1ccccc1 | 4.340
C-H: [CH2]OC(C)(OC)c1ccccc1 + hydrogen atom, [H] | 4.177
C-H: [CH2]C(OC)(OC)c1ccccc1 + hydrogen atom, [H] | 4.460
C-H: COC(C)(OC)c1[c]cccc1 + hydrogen atom, [H] | 4.897
C-H: COC(C)(OC)c1c[c]ccc1 + hydrogen atom, [H] | 4.876
C-H: COC(C)(OC)c1cc[c]cc1 + hydrogen atom, [H] | 4.892

**ClC=CC1CC1**

C-Cl: chlorine atom, [Cl] + [CH]=CC1CC1 | 4.162
C-C: [CH]=CCl + [CH]1CC1 | 4.883
C-H: Cl[C]=CC1CC1 + hydrogen atom, [H] | 4.757
C-H: ClC=[C]C1CC1 + hydrogen atom, [H] | 4.676
C-H: ClC=C[C]1CC1 + hydrogen atom, [H] | 4.131
C-H: ClC=CC1[CH]C1 + hydrogen atom, [H] | 4.774